Bond dissociation enthalpies of COC1CCS1 (calculated, isolated molecules, 298.15 K, some bonds left out, ±0.4 kcal/mol):

bond,radicals formed,bond dissociation enthalpy (kcal/mol)
C-O,methoxy radical (C[O]) + [CH]1CCS1,84.0
C-H,CO[C]1CCS1 + hydrogen atom ([H]),92.7
C-H,COC1C[CH]S1 + hydrogen atom ([H]),94.2
C-H,[CH2]OC1CCS1 + hydrogen atom ([H]),97.5
C-H,COC1[CH]CS1 + hydrogen atom ([H]),100.5